Computed bond dissociation enthalpy by substituent (isolated molecules, 298.15 K, ±0.02 eV):

| substituent | molecule | product | bond dissociation enthalpy (eV) |
| --- | --- | --- | --- |
| bromo | C=CCC(N)CBr | C=CC[CH]CBr + [NH2] | 3.663 |
| tert-butyl | C=CCC(N)CC(C)(C)C | C=CC[CH]CC(C)(C)C + [NH2] | 3.683 |
| isopropyl | C=CCC(N)CC(C)C | C=CC[CH]CC(C)C + [NH2] | 3.709 |
| methylthio | C=CCC(N)CSC | C=CC[CH]CSC + [NH2] | 3.726 |
| methylsulfonyl | C=CCC(N)CS(C)(=O)=O | C=CC[CH]CS(C)(=O)=O + [NH2] | 3.734 |
| nitro | C=CCC(N)C[N+](=O)[O-] | C=CC[CH]C[N+](=O)[O-] + [NH2] | 3.744 |
| trifluoromethyl | C=CCC(N)CC(F)(F)F | C=CC[CH]CC(F)(F)F + [NH2] | 3.754 |
| chloro | C=CCC(N)CCl | C=CC[CH]CCl + [NH2] | 3.755 |
| mercapto | C=CCC(N)CS | C=CC[CH]CS + [NH2] | 3.761 |
| H | C=CCC(C)N | C=CC[CH]C + [NH2] | 3.763 |
| formyl | C=CCC(N)CC=O | C=CC[CH]CC=O + [NH2] | 3.769 |
| cyclopropyl | C=CCC(N)CC1CC1 | C=CC[CH]CC1CC1 + [NH2] | 3.778 |
| aminomethyl | C=CCC(N)CCN | C=CC[CH]CCN + [NH2] | 3.778 |
| ethyl | C=CCC(N)CCC | C=CC[CH]CCC + [NH2] | 3.780 |
| methyl | C=CCC(N)CC | C=CC[CH]CC + [NH2] | 3.784 |
| dimethylamino | C=CCC(N)CN(C)C | C=CC[CH]CN(C)C + [NH2] | 3.785 |
| vinyl | C=CCC(N)CC=C | C=CC[CH]CC=C + [NH2] | 3.789 |
| benzyl | C=CCC(N)CCc1ccccc1 | C=CC[CH]CCc1ccccc1 + [NH2] | 3.796 |
| fluoro | C=CCC(N)CF | C=CC[CH]CF + [NH2] | 3.812 |
| acetoxy | C=CCC(N)COC(C)=O | C=CC[CH]COC(C)=O + [NH2] | 3.817 |
| methoxy | C=CCC(N)COC | C=CC[CH]COC + [NH2] | 3.820 |
| phenyl | C=CCC(N)Cc1ccccc1 | C=CC[CH]Cc1ccccc1 + [NH2] | 3.820 |
| methoxycarbonyl | C=CCC(N)CC(=O)OC | C=CC[CH]CC(=O)OC + [NH2] | 3.822 |
| acetyl | C=CCC(N)CC(C)=O | C=CC[CH]CC(C)=O + [NH2] | 3.822 |
| amino | C=CCC(N)CN | C=CC[CH]CN + [NH2] | 3.832 |
| cyano | C=CCC(N)CC#N | C=CC[CH]CC#N + [NH2] | 3.837 |
| hydroxy | C=CCC(N)CO | C=CC[CH]CO + [NH2] | 3.842 |
| acetamido | C=CCC(N)CNC(C)=O | C=CC[CH]CNC(C)=O + [NH2] | 3.849 |
| carboxy | C=CCC(N)CC(=O)O | C=CC[CH]CC(=O)O + [NH2] | 3.855 |
| ethynyl | C#CCC(N)CC=C | C#CC[CH]CC=C + [NH2] | 3.860 |
| hydroxymethyl | C=CCC(N)CCO | C=CC[CH]CCO + [NH2] | 3.861 |
| carbamoyl | C=CCC(N)CC(N)=O | C=CC[CH]CC(N)=O + [NH2] | 3.880 |

| substituent | molecule | product | bond dissociation enthalpy (eV) |
| --- | --- | --- | --- |
| 2-thienyl | O=C(CO)C(O)c1cccs1 | O=C([CH]c1cccs1)CO + [OH] | 3.197 |
| 4-methylphenyl | Cc1ccc(C(O)C(=O)CO)cc1 | Cc1ccc([CH]C(=O)CO)cc1 + [OH] | 3.392 |
| isopropenyl | C=C(C)C(O)C(=O)CO | C=C(C)[CH]C(=O)CO + [OH] | 3.394 |
| 4-fluorophenyl | O=C(CO)C(O)c1ccc(F)cc1 | O=C([CH]c1ccc(F)cc1)CO + [OH] | 3.397 |
| 4-(trifluoromethyl)phenyl | O=C(CO)C(O)c1ccc(C(F)(F)F)cc1 | O=C([CH]c1ccc(C(F)(F)F)cc1)CO + [OH] | 3.430 |
| cyano | N#CC(O)C(=O)CO | N#C[CH]C(=O)CO + [OH] | 3.493 |
| dihydroxyboryl | O=C(CO)C(O)B(O)O | O=C([CH]B(O)O)CO + [OH] | 3.658 |
| methoxy | COC(O)C(=O)CO | CO[CH]C(=O)CO + [OH] | 3.755 |
| phenoxy | O=C(CO)C(O)Oc1ccccc1 | O=C([CH]Oc1ccccc1)CO + [OH] | 3.792 |
| benzyl | O=C(CO)C(O)Cc1ccccc1 | O=C([CH]Cc1ccccc1)CO + [OH] | 3.795 |
| ethyl | CCC(O)C(=O)CO | CC[CH]C(=O)CO + [OH] | 3.815 |
| chloromethyl | O=C(CO)C(O)CCl | O=C([CH]CCl)CO + [OH] | 3.825 |
| fluoromethyl | O=C(CO)C(O)CF | O=C([CH]CF)CO + [OH] | 3.839 |
| H | O=C(CO)CO | [CH2]C(=O)CO + [OH] | 3.841 |
| acetyl | CC(=O)C(O)C(=O)CO | CC(=O)[CH]C(=O)CO + [OH] | 3.848 |
| carboxy | O=C(O)C(O)C(=O)CO | O=C(O)[CH]C(=O)CO + [OH] | 3.895 |
| trifluoromethoxy | O=C(CO)C(O)OC(F)(F)F | O=C([CH]OC(F)(F)F)CO + [OH] | 3.919 |
| trifluoromethyl | O=C(CO)C(O)C(F)(F)F | O=C([CH]C(F)(F)F)CO + [OH] | 3.976 |